Calculated positions (Å), relaxed molecules. Atoms in the order of the SMILES, hydrogens last

# N#CCOC(=O)CC1CC1

{"atoms": ["N", "C", "C", "O", "C", "O", "C", "C", "C", "C", "H", "H", "H", "H", "H", "H", "H", "H", "H"],
 "positions": [[-2.792, 3.268, -1.744], [-1.7, 3.131, -1.394], [-0.312, 2.985, -0.933], [-0.204, 2.0, 0.087], [-0.248, 0.717, -0.368], [-0.33, 0.449, -1.534], [-0.208, -0.253, 0.778], [-0.002, -1.668, 0.325], [1.396, -2.175, 0.133], [0.568, -2.66, 1.295], [0.318, 2.732, -1.783], [0.016, 3.918, -0.486], [0.579, 0.059, 1.466], [-1.15, -0.139, 1.321], [-0.742, -2.035, -0.371], [1.579, -2.858, -0.681], [2.207, -1.495, 0.349], [0.828, -2.304, 2.28], [0.195, -3.672, 1.262]]}

# C/N=C(\CCOC)C(N)=O

{"atoms": ["C", "N", "C", "C", "C", "O", "C", "C", "N", "O", "H", "H", "H", "H", "H", "H", "H", "H", "H", "H", "H", "H"],
 "positions": [[2.296, -0.931, -0.044], [1.667, 0.095, -0.864], [0.756, 0.824, -0.354], [0.214, 0.785, 1.047], [-1.115, 0.053, 1.11], [-0.896, -1.298, 0.756], [-2.105, -2.02, 0.714], [0.116, 1.855, -1.262], [0.562, 1.835, -2.531], [-0.737, 2.62, -0.842], [1.55, -1.59, 0.397], [2.88, -0.477, 0.758], [2.969, -1.512, -0.668], [0.923, 0.307, 1.719], [0.046, 1.81, 1.376], [-1.527, 0.113, 2.124], [-1.831, 0.516, 0.424], [-1.864, -3.042, 0.433], [-2.791, -1.595, -0.024], [-2.598, -2.023, 1.691], [1.283, 1.178, -2.772], [0.199, 2.497, -3.189]]}

# Cc1ccc([C@H]2C(=O)OC[C@H]2CO)cc1

{"atoms": ["C", "C", "C", "C", "C", "C", "C", "O", "O", "C", "C", "C", "O", "C", "C", "H", "H", "H", "H", "H", "H", "H", "H", "H", "H", "H", "H", "H", "H"],
 "positions": [[0.654, -4.122, -1.161], [0.239, -2.705, -0.883], [-0.203, -2.32, 0.38], [-0.613, -1.015, 0.636], [-0.581, -0.053, -0.373], [-0.911, 1.391, -0.119], [-1.912, 1.641, 1.004], [-2.823, 0.952, 1.354], [-1.638, 2.83, 1.589], [-0.507, 3.448, 0.953], [0.256, 2.319, 0.267], [1.272, 1.687, 1.216], [2.174, 0.817, 0.567], [-0.148, -0.439, -1.642], [0.257, -1.743, -1.894], [-0.174, -4.691, -1.585], [0.969, -4.623, -0.249], [1.477, -4.157, -1.874], [-0.232, -3.05, 1.178], [-0.971, -0.754, 1.622], [-1.385, 1.802, -1.017], [-0.873, 4.187, 0.239], [0.065, 3.951, 1.728], [0.793, 2.678, -0.611], [0.759, 1.187, 2.044], [1.885, 2.48, 1.643], [1.695, 0.023, 0.312], [-0.114, 0.294, -2.438], [0.595, -2.015, -2.884]]}

# O=C(/C=C(/O)[SiH3])Cc1ccncc1

{"atoms": ["O", "C", "C", "C", "O", "Si", "C", "C", "C", "C", "N", "C", "C", "H", "H", "H", "H", "H", "H", "H", "H", "H", "H", "H"],
 "positions": [[0.72, -1.748, 1.089], [-0.058, -1.22, 0.292], [0.291, -1.09, -1.11], [1.498, -1.582, -1.455], [1.908, -1.514, -2.736], [2.657, -2.375, -0.176], [-1.382, -0.67, 0.765], [-1.382, 0.835, 0.679], [-0.488, 1.587, 1.438], [-0.504, 2.97, 1.323], [-1.332, 3.642, 0.518], [-2.183, 2.914, -0.208], [-2.243, 1.525, -0.165], [-0.382, -0.622, -1.815], [2.787, -1.904, -2.794], [3.227, -1.444, 0.806], [2.214, -3.671, 0.353], [3.783, -2.697, -1.118], [-2.18, -1.073, 0.141], [-1.533, -0.998, 1.791], [0.211, 1.104, 2.108], [0.182, 3.572, 1.905], [-2.85, 3.466, -0.856], [-2.959, 0.994, -0.779]]}

# N#C/C=C\[C@H]1C[C@@H]1Oc1ccccc1

{"atoms": ["N", "C", "C", "C", "C", "C", "C", "O", "C", "C", "C", "C", "C", "C", "H", "H", "H", "H", "H", "H", "H", "H", "H", "H", "H"],
 "positions": [[0.398, -3.441, 2.062], [-0.36, -2.615, 2.354], [-1.293, -1.596, 2.72], [-1.887, -0.812, 1.807], [-1.665, -0.875, 0.363], [-2.785, -0.473, -0.584], [-1.62, 0.421, -0.418], [-0.757, 0.495, -1.504], [0.558, 0.77, -1.225], [1.076, 0.864, 0.062], [2.433, 1.139, 0.227], [3.262, 1.317, -0.871], [2.727, 1.22, -2.154], [1.381, 0.948, -2.335], [-1.5, -1.483, 3.773], [-2.582, -0.061, 2.165], [-0.992, -1.642, 0.005], [-3.726, -0.17, -0.152], [-2.843, -1.022, -1.511], [-1.734, 1.346, 0.135], [0.45, 0.713, 0.927], [2.836, 1.206, 1.227], [4.313, 1.526, -0.733], [3.363, 1.356, -3.017], [0.948, 0.869, -3.321]]}

# C#CC/C(=C/C=C)C(=O)c1ccc([N+](=O)[O-])cc1

{"atoms": ["C", "C", "C", "C", "C", "C", "C", "C", "O", "C", "C", "C", "C", "N", "O", "O", "C", "C", "H", "H", "H", "H", "H", "H", "H", "H", "H", "H", "H"],
 "positions": [[2.909, -3.095, 2.952], [2.587, -2.746, 1.845], [2.194, -2.314, 0.509], [0.861, -1.599, 0.447], [0.049, -1.462, 1.51], [-1.293, -0.904, 1.52], [-1.997, -0.778, 2.653], [0.5, -1.18, -0.941], [0.685, -1.945, -1.869], [-0.011, 0.202, -1.204], [-0.669, 0.443, -2.412], [-1.122, 1.716, -2.721], [-0.884, 2.737, -1.812], [-1.353, 4.093, -2.135], [-1.137, 4.975, -1.317], [-1.928, 4.252, -3.201], [-0.221, 2.533, -0.613], [0.212, 1.25, -0.31], [3.205, -3.411, 3.922], [2.97, -1.663, 0.101], [2.146, -3.174, -0.162], [0.407, -1.847, 2.46], [-1.74, -0.596, 0.584], [-2.998, -0.372, 2.65], [-1.582, -1.086, 3.603], [-0.816, -0.378, -3.098], [-1.642, 1.929, -3.641], [-0.056, 3.363, 0.056], [0.724, 1.062, 0.622]]}

# C=CC/C=C/C=C/C=C/C(C)C

{"atoms": ["C", "C", "C", "C", "C", "C", "C", "C", "C", "C", "C", "C", "H", "H", "H", "H", "H", "H", "H", "H", "H", "H", "H", "H", "H", "H", "H", "H", "H", "H"],
 "positions": [[-2.87, -1.212, -4.649], [-3.589, -0.114, -4.425], [-3.57, 0.697, -3.156], [-2.836, 0.056, -2.025], [-1.724, 0.555, -1.465], [-1.022, -0.072, -0.366], [0.094, 0.433, 0.194], [0.796, -0.187, 1.298], [1.904, 0.318, 1.86], [2.638, -0.296, 3.012], [2.65, 0.659, 4.205], [4.064, -0.664, 2.61], [-2.196, -1.607, -3.902], [-2.934, -1.735, -5.591], [-4.246, 0.255, -5.206], [-4.607, 0.884, -2.859], [-3.137, 1.679, -3.367], [-3.237, -0.88, -1.649], [-1.312, 1.484, -1.845], [-1.432, -1.001, 0.018], [0.503, 1.362, -0.192], [0.382, -1.112, 1.686], [2.314, 1.247, 1.469], [2.109, -1.209, 3.3], [3.155, 1.59, 3.94], [3.181, 0.218, 5.048], [1.637, 0.904, 4.523], [4.071, -1.371, 1.783], [4.6, -1.108, 3.45], [4.612, 0.228, 2.299]]}

# C=CCc1cc([N+](=O)[O-])n[nH]1

{"atoms": ["C", "C", "C", "C", "C", "C", "N", "O", "O", "N", "N", "H", "H", "H", "H", "H", "H", "H"],
 "positions": [[1.366, 2.422, -1.787], [1.564, 1.509, -0.838], [0.683, 1.356, 0.368], [-0.066, 0.062, 0.35], [-0.433, -0.813, 1.349], [-1.146, -1.808, 0.664], [-1.753, -2.981, 1.257], [-1.611, -3.095, 2.469], [-2.348, -3.756, 0.533], [-1.229, -1.607, -0.639], [-0.564, -0.459, -0.801], [2.019, 2.492, -2.644], [0.554, 3.134, -1.719], [2.384, 0.805, -0.929], [-0.021, 2.189, 0.413], [1.278, 1.387, 1.281], [-0.227, -0.755, 2.4], [-0.452, -0.084, -1.726]]}